## Bond strengths, computed (isolated molecules, 298.15 K, some bonds left out, ±0.03 eV)

### C=CCC(=O)c1ccncc1C(=O)OC

| bond | radicals formed | bond dissociation enthalpy (eV) |
| --- | --- | --- |
| C-C | [CH]=C (vinyl radical) + [CH2]C(=O)c1ccncc1C(=O)OC | 4.107 |
| C-C | [CH2]C=C (allyl radical) + COC(=O)c1cnccc1[C]=O | 2.820 |
| C-C | C=CC[C]=O + COC(=O)c1[c]ccnc1 | 4.065 |
| C-C | C=CCC(=O)c1[c]cncc1 + CO[C]=O | 4.477 |
| C-O | C=CCC(=O)c1ccncc1[C]=O + C[O] (methoxy radical) | 4.404 |
| C-O | C=CCC(=O)c1ccncc1C([O])=O + [CH3] (methyl radical) | 3.873 |
| C-H | [CH]=CCC(=O)c1ccncc1C(=O)OC + [H] (hydrogen atom) | 4.831 |
| C-H | C=[C]CC(=O)c1ccncc1C(=O)OC + [H] (hydrogen atom) | 4.692 |
| C-H | C=C[CH]C(=O)c1ccncc1C(=O)OC + [H] (hydrogen atom) | 3.500 |
| C-H | C=CCC(=O)c1[c]cncc1C(=O)OC + [H] (hydrogen atom) | 4.950 |
| C-H | C=CCC(=O)c1c[c]ncc1C(=O)OC + [H] (hydrogen atom) | 4.671 |
| C-H | C=CCC(=O)c1ccn[c]c1C(=O)OC + [H] (hydrogen atom) | 4.682 |
| C-H | [CH2]OC(=O)c1cnccc1C(=O)CC=C + [H] (hydrogen atom) | 4.354 |

### C=CCC(C)(C)C1CCC(S)(P(C)CCO)CN1

| bond | radicals formed | bond dissociation enthalpy (eV) |
| --- | --- | --- |
| C-C | [CH]=C (vinyl radical) + [CH2]C(C)(C)C1CCC(S)(P(C)CCO)CN1 | 4.363 |
| C-C | [CH2]C=C (allyl radical) + C[C](C)C1CCC(S)(P(C)CCO)CN1 | 3.104 |
| C-C | C=CC[C](C)C1CCC(S)(P(C)CCO)CN1 + [CH3] (methyl radical) | 3.763 |
| C-C | C=CC[C](C)C + CP(CCO)C1(S)CC[CH]NC1 | 3.485 |
| C-S | C=CCC(C)(C)C1CC[C](P(C)CCO)CN1 + [SH] (sulfanyl radical) | 3.091 |
| C-P | C=CCC(C)(C)C1CC[C](S)CN1 + C[P]CCO | 2.900 |
| C-P | C=CCC(C)(C)C1CCC(S)([P]CCO)CN1 + [CH3] (methyl radical) | 3.212 |
| C-P | C=CCC(C)(C)C1CCC(S)([P]C)CN1 + [CH2]CO | 3.139 |
| C-C | [CH2]P(C)C1(S)CCC(C(C)(C)CC=C)NC1 + [CH2]O | 3.480 |
| C-O | [CH2]CP(C)C1(S)CCC(C(C)(C)CC=C)NC1 + [OH] (hydroxyl radical) | 4.031 |
| C-H | [CH]=CCC(C)(C)C1CCC(S)(P(C)CCO)CN1 + [H] (hydrogen atom) | 4.832 |
| C-H | C=[C]CC(C)(C)C1CCC(S)(P(C)CCO)CN1 + [H] (hydrogen atom) | 4.633 |
| C-H | C=C[CH]C(C)(C)C1CCC(S)(P(C)CCO)CN1 + [H] (hydrogen atom) | 3.755 |
| C-H | [CH2]C(C)(CC=C)C1CCC(S)(P(C)CCO)CN1 + [H] (hydrogen atom) | 4.400 |
| C-H | C=CCC(C)(C)[C]1CCC(S)(P(C)CCO)CN1 + [H] (hydrogen atom) | 3.990 |
| C-H | C=CCC(C)(C)C1[CH]CC(S)(P(C)CCO)CN1 + [H] (hydrogen atom) | 4.300 |
| C-H | C=CCC(C)(C)C1C[CH]C(S)(P(C)CCO)CN1 + [H] (hydrogen atom) | 4.256 |
| S-H | C=CCC(C)(C)C1CCC([S])(P(C)CCO)CN1 + [H] (hydrogen atom) | 3.690 |
| C-H | [CH2]P(CCO)C1(S)CCC(C(C)(C)CC=C)NC1 + [H] (hydrogen atom) | 4.301 |
| C-H | C=CCC(C)(C)C1CCC(S)(P(C)[CH]CO)CN1 + [H] (hydrogen atom) | 4.156 |
| C-H | C=CCC(C)(C)C1CCC(S)(P(C)C[CH]O)CN1 + [H] (hydrogen atom) | 4.053 |
| O-H | C=CCC(C)(C)C1CCC(S)(P(C)CC[O])CN1 + [H] (hydrogen atom) | 4.581 |
| C-H | C=CCC(C)(C)C1CCC(S)(P(C)CCO)[CH]N1 + [H] (hydrogen atom) | 4.021 |
| N-H | C=CCC(C)(C)C1CCC(S)(P(C)CCO)C[N]1 + [H] (hydrogen atom) | 4.110 |

### C=CCC(C)(C)CC(C)(C)c1c(C=C)sc2ncnnc12

| bond | radicals formed | bond dissociation enthalpy (eV) |
| --- | --- | --- |
| C-C | [CH]=C (vinyl radical) + [CH2]C(C)(C)CC(C)(C)c1c(C=C)sc2ncnnc12 | 4.307 |
| C-C | [CH2]C=C (allyl radical) + C=Cc1sc2ncnnc2c1C(C)(C)C[C](C)C | 2.917 |
| C-C | C=CC[C](C)CC(C)(C)c1c(C=C)sc2ncnnc12 + [CH3] (methyl radical) | 3.663 |
| C-C | C=CC[C](C)C + [CH2]C(C)(C)c1c(C=C)sc2ncnnc12 | 3.567 |
| C-C | [CH2]C(C)(C)CC=C + C=Cc1sc2ncnnc2c1[C](C)C | 2.937 |
| C-C | C=CCC(C)(C)C[C](C)c1c(C=C)sc2ncnnc12 + [CH3] (methyl radical) | 2.976 |
| C-C | C=CCC(C)(C)C[C](C)C + C=Cc1[c]c2nncnc2s1 | 4.216 |
| C-C | C=CCC(C)(C)CC(C)(C)c1[c]sc2ncnnc12 + [CH]=C (vinyl radical) | 5.030 |
| C-H | [CH]=CCC(C)(C)CC(C)(C)c1c(C=C)sc2ncnnc12 + [H] (hydrogen atom) | 4.810 |
| C-H | C=[C]CC(C)(C)CC(C)(C)c1c(C=C)sc2ncnnc12 + [H] (hydrogen atom) | 4.656 |
| C-H | C=C[CH]C(C)(C)CC(C)(C)c1c(C=C)sc2ncnnc12 + [H] (hydrogen atom) | 3.767 |
| C-H | [CH2]C(C)(CC=C)CC(C)(C)c1c(C=C)sc2ncnnc12 + [H] (hydrogen atom) | 4.378 |
| C-H | C=CCC(C)(C)[CH]C(C)(C)c1c(C=C)sc2ncnnc12 + [H] (hydrogen atom) | 4.174 |
| C-H | [CH2]C(C)(CC(C)(C)CC=C)c1c(C=C)sc2ncnnc12 + [H] (hydrogen atom) | 4.365 |
| C-H | C=[C]c1sc2ncnnc2c1C(C)(C)CC(C)(C)CC=C + [H] (hydrogen atom) | 4.240 |
| C-H | [CH]=Cc1sc2ncnnc2c1C(C)(C)CC(C)(C)CC=C + [H] (hydrogen atom) | 4.827 |
| C-H | C=CCC(C)(C)CC(C)(C)c1c(C=C)sc2n[c]nnc12 + [H] (hydrogen atom) | 4.811 |

### C=CCC(C)(CC(Cl)Sc1ccc[nH]1)c1cncnn1

| bond | radicals formed | bond dissociation enthalpy (eV) |
| --- | --- | --- |
| C-C | [CH]=C (vinyl radical) + [CH2]C(C)(CC(Cl)Sc1ccc[nH]1)c1cncnn1 | 4.398 |
| C-C | [CH2]C=C (allyl radical) + C[C](CC(Cl)Sc1ccc[nH]1)c1cncnn1 | 2.573 |
| C-C | C=CC[C](CC(Cl)Sc1ccc[nH]1)c1cncnn1 + [CH3] (methyl radical) | 3.215 |
| C-C | [CH2]C(C)(CC=C)c1cncnn1 + Cl[CH]Sc1ccc[nH]1 | 3.705 |
| C-Cl | C=CCC(C)(C[CH]Sc1ccc[nH]1)c1cncnn1 + [Cl] (chlorine atom) | 3.301 |
| C-S | C=CCC(C)(C[CH]Cl)c1cncnn1 + [S]c1ccc[nH]1 | 2.407 |
| C-S | C=CCC(C)(CC([S])Cl)c1cncnn1 + [c]1ccc[nH]1 | 4.257 |
| C-C | C=CC[C](C)CC(Cl)Sc1ccc[nH]1 + [c]1cncnn1 | 4.248 |
| C-H | [CH]=CCC(C)(CC(Cl)Sc1ccc[nH]1)c1cncnn1 + [H] (hydrogen atom) | 4.817 |
| C-H | C=[C]CC(C)(CC(Cl)Sc1ccc[nH]1)c1cncnn1 + [H] (hydrogen atom) | 4.600 |
| C-H | C=C[CH]C(C)(CC(Cl)Sc1ccc[nH]1)c1cncnn1 + [H] (hydrogen atom) | 3.890 |
| C-H | [CH2]C(CC=C)(CC(Cl)Sc1ccc[nH]1)c1cncnn1 + [H] (hydrogen atom) | 4.437 |
| C-H | C=CCC(C)([CH]C(Cl)Sc1ccc[nH]1)c1cncnn1 + [H] (hydrogen atom) | 4.235 |
| C-H | C=CCC(C)(C[C](Cl)Sc1ccc[nH]1)c1cncnn1 + [H] (hydrogen atom) | 3.962 |
| C-H | C=CCC(C)(CC(Cl)Sc1[c]cc[nH]1)c1cncnn1 + [H] (hydrogen atom) | 5.190 |
| C-H | C=CCC(C)(CC(Cl)Sc1c[c]c[nH]1)c1cncnn1 + [H] (hydrogen atom) | 5.174 |
| C-H | C=CCC(C)(CC(Cl)Sc1cc[c][nH]1)c1cncnn1 + [H] (hydrogen atom) | 5.171 |
| N-H | C=CCC(C)(CC(Cl)SC1=CC=C[N]1)c1cncnn1 + [H] (hydrogen atom) | 3.987 |
| C-H | C=CCC(C)(CC(Cl)Sc1ccc[nH]1)c1[c]ncnn1 + [H] (hydrogen atom) | 4.492 |
| C-H | C=CCC(C)(CC(Cl)Sc1ccc[nH]1)c1cn[c]nn1 + [H] (hydrogen atom) | 4.795 |

### C=CCN(c1cnns1)c1c(C)cncc1NC

| bond | radicals formed | bond dissociation enthalpy (eV) |
| --- | --- | --- |
| C-C | [CH]=C (vinyl radical) + [CH2]N(c1cnns1)c1c(C)cncc1NC | 3.991 |
| C-N | [CH2]C=C (allyl radical) + CNc1cncc(C)c1[N]c1cnns1 | 2.316 |
| C-N | C=CC[N]c1c(C)cncc1NC + [c]1cnns1 | 3.968 |
| C-N | C=CC[N]c1cnns1 + CNc1[c]c(C)cnc1 | 3.714 |
| C-C | C=CCN(c1cnns1)c1[c]cncc1NC + [CH3] (methyl radical) | 4.549 |
| C-N | C=CCN(c1cnns1)c1[c]cncc1C + C[NH] | 4.463 |
| C-N | C=CCN(c1cnns1)c1c(C)cncc1[NH] + [CH3] (methyl radical) | 3.237 |
| C-H | [CH]=CCN(c1cnns1)c1c(C)cncc1NC + [H] (hydrogen atom) | 4.846 |
| C-H | C=[C]CN(c1cnns1)c1c(C)cncc1NC + [H] (hydrogen atom) | 4.727 |
| C-H | C=C[CH]N(c1cnns1)c1c(C)cncc1NC + [H] (hydrogen atom) | 3.557 |
| C-H | C=CCN(c1[c]nns1)c1c(C)cncc1NC + [H] (hydrogen atom) | 5.039 |
| C-H | [CH2]c1cncc(NC)c1N(CC=C)c1cnns1 + [H] (hydrogen atom) | 3.896 |
| C-H | C=CCN(c1cnns1)c1c(C)[c]ncc1NC + [H] (hydrogen atom) | 4.689 |
| C-H | C=CCN(c1cnns1)c1c(NC)[c]ncc1C + [H] (hydrogen atom) | 4.603 |
| N-H | C=CCN(c1cnns1)c1c(C)cncc1[N]C + [H] (hydrogen atom) | 3.907 |
| C-H | [CH2]Nc1cncc(C)c1N(CC=C)c1cnns1 + [H] (hydrogen atom) | 4.025 |

### C=CCN1CC(C)NC1SC1(CCCc2ccccc2)CCCC1

| bond | radicals formed | bond dissociation enthalpy (eV) |
| --- | --- | --- |
| C-C | [CH]=C (vinyl radical) + [CH2]N1CC(C)NC1SC1(CCCc2ccccc2)CCCC1 | 4.011 |
| C-N | [CH2]C=C (allyl radical) + CC1C[N]C(SC2(CCCc3ccccc3)CCCC2)N1 | 2.739 |
| C-C | C=CCN1C[CH]NC1SC1(CCCc2ccccc2)CCCC1 + [CH3] (methyl radical) | 3.682 |
| C-S | C=CCN1[CH]NC(C)C1 + [S]C1(CCCc2ccccc2)CCCC1 | 2.897 |
| C-S | C=CCN1CC(C)NC1[S] + c1ccc(CCC[C]2CCCC2)cc1 | 3.025 |
| C-C | C=CCN1CC(C)NC1S[C]1CCCC1 + [CH2]CCc1ccccc1 | 3.485 |
| C-C | [CH2]C1(SC2NC(C)CN2CC=C)CCCC1 + [CH2]Cc1ccccc1 | 3.835 |
| C-C | [CH2]CC1(SC2NC(C)CN2CC=C)CCCC1 + [CH2]c1ccccc1 (benzyl radical) | 3.362 |
| C-C | [CH2]CCC1(SC2NC(C)CN2CC=C)CCCC1 + [c]1ccccc1 (phenyl radical) | 4.467 |
| C-H | [CH]=CCN1CC(C)NC1SC1(CCCc2ccccc2)CCCC1 + [H] (hydrogen atom) | 4.843 |
| C-H | C=[C]CN1CC(C)NC1SC1(CCCc2ccccc2)CCCC1 + [H] (hydrogen atom) | 4.706 |
| C-H | C=C[CH]N1CC(C)NC1SC1(CCCc2ccccc2)CCCC1 + [H] (hydrogen atom) | 3.441 |
| C-H | C=CCN1[CH]C(C)NC1SC1(CCCc2ccccc2)CCCC1 + [H] (hydrogen atom) | 3.992 |
| C-H | C=CCN1C[C](C)NC1SC1(CCCc2ccccc2)CCCC1 + [H] (hydrogen atom) | 3.993 |
| C-H | [CH2]C1CN(CC=C)C(SC2(CCCc3ccccc3)CCCC2)N1 + [H] (hydrogen atom) | 4.409 |
| N-H | C=CCN1CC(C)[N]C1SC1(CCCc2ccccc2)CCCC1 + [H] (hydrogen atom) | 4.019 |
| C-H | C=CCN1CC(C)N[C]1SC1(CCCc2ccccc2)CCCC1 + [H] (hydrogen atom) | 3.604 |
| C-H | C=CCN1CC(C)NC1SC1([CH]CCc2ccccc2)CCCC1 + [H] (hydrogen atom) | 4.197 |
| C-H | C=CCN1CC(C)NC1SC1(C[CH]Cc2ccccc2)CCCC1 + [H] (hydrogen atom) | 4.272 |
| C-H | C=CCN1CC(C)NC1SC1(CC[CH]c2ccccc2)CCCC1 + [H] (hydrogen atom) | 3.821 |
| C-H | C=CCN1CC(C)NC1SC1(CCCc2[c]cccc2)CCCC1 + [H] (hydrogen atom) | 4.875 |
| C-H | C=CCN1CC(C)NC1SC1(CCCc2c[c]ccc2)CCCC1 + [H] (hydrogen atom) | 4.866 |
| C-H | C=CCN1CC(C)NC1SC1(CCCc2cc[c]cc2)CCCC1 + [H] (hydrogen atom) | 4.881 |
| C-H | C=CCN1CC(C)NC1SC1(CCCc2ccccc2)[CH]CCC1 + [H] (hydrogen atom) | 4.134 |
| C-H | C=CCN1CC(C)NC1SC1(CCCc2ccccc2)C[CH]CC1 + [H] (hydrogen atom) | 4.188 |

### C=CCOC(=O)N1CC(N(C)CS(C)(=O)=O)CC1CCO

| bond | radicals formed | bond dissociation enthalpy (eV) |
| --- | --- | --- |
| C-C | [CH]=C (vinyl radical) + [CH2]OC(=O)N1CC(N(C)CS(C)(=O)=O)CC1CCO | 4.330 |
| C-O | [CH2]C=C (allyl radical) + CN(CS(C)(=O)=O)C1CC(CCO)N(C([O])=O)C1 | 3.172 |
| C-O | C=CC[O] + CN(CS(C)(=O)=O)C1CC(CCO)N([C]=O)C1 | 4.321 |
| C-N | C=CCO[C]=O + CN(CS(C)(=O)=O)C1C[N]C(CCO)C1 | 4.168 |
| C-N | C=CCOC(=O)N1C[CH]CC1CCO + C[N]CS(C)(=O)=O | 3.360 |
| C-N | C=CCOC(=O)N1CC([N]CS(C)(=O)=O)CC1CCO + [CH3] (methyl radical) | 3.454 |
| C-N | C=CCOC(=O)N1CC([N]C)CC1CCO + [CH2]S(C)(=O)=O | 3.415 |
| C-S | [CH2]N(C)C1CC(CCO)N(C(=O)OCC=C)C1 + C[S](=O)=O | 2.731 |
| C-S | C=CCOC(=O)N1CC(N(C)C[S](=O)=O)CC1CCO + [CH3] (methyl radical) | 2.710 |
| C-C | C=CCOC(=O)N1[CH]CC(N(C)CS(C)(=O)=O)C1 + [CH2]CO | 3.738 |
| C-C | [CH2]C1CC(N(C)CS(C)(=O)=O)CN1C(=O)OCC=C + [CH2]O | 3.907 |
| C-O | [CH2]CC1CC(N(C)CS(C)(=O)=O)CN1C(=O)OCC=C + [OH] (hydroxyl radical) | 4.173 |
| C-H | [CH]=CCOC(=O)N1CC(N(C)CS(C)(=O)=O)CC1CCO + [H] (hydrogen atom) | 4.852 |
| C-H | C=[C]COC(=O)N1CC(N(C)CS(C)(=O)=O)CC1CCO + [H] (hydrogen atom) | 4.775 |
| C-H | C=C[CH]OC(=O)N1CC(N(C)CS(C)(=O)=O)CC1CCO + [H] (hydrogen atom) | 3.679 |
| C-H | C=CCOC(=O)N1[CH]C(N(C)CS(C)(=O)=O)CC1CCO + [H] (hydrogen atom) | 4.070 |
| C-H | C=CCOC(=O)N1C[C](N(C)CS(C)(=O)=O)CC1CCO + [H] (hydrogen atom) | 3.960 |
| C-H | [CH2]N(CS(C)(=O)=O)C1CC(CCO)N(C(=O)OCC=C)C1 + [H] (hydrogen atom) | 4.070 |
| C-H | C=CCOC(=O)N1CC(N(C)[CH]S(C)(=O)=O)CC1CCO + [H] (hydrogen atom) | 4.091 |
| C-H | [CH2]S(=O)(=O)CN(C)C1CC(CCO)N(C(=O)OCC=C)C1 + [H] (hydrogen atom) | 4.528 |
| C-H | C=CCOC(=O)N1CC(N(C)CS(C)(=O)=O)[CH]C1CCO + [H] (hydrogen atom) | 4.264 |
| C-H | C=CCOC(=O)N1CC(N(C)CS(C)(=O)=O)C[C]1CCO + [H] (hydrogen atom) | 4.153 |
| C-H | C=CCOC(=O)N1CC(N(C)CS(C)(=O)=O)CC1[CH]CO + [H] (hydrogen atom) | 4.282 |
| C-H | C=CCOC(=O)N1CC(N(C)CS(C)(=O)=O)CC1C[CH]O + [H] (hydrogen atom) | 4.069 |
| O-H | C=CCOC(=O)N1CC(N(C)CS(C)(=O)=O)CC1CC[O] + [H] (hydrogen atom) | 4.685 |